Computed heats of reaction (gas phase, 298.15 K, from a machine-learned potential, ±2 kJ/mol)

reaction: type; ΔH (kJ/mol); ΔG (kJ/mol)
N#CC(N)CCO + methane (C) ⇌ CC(N)C#N + ethanol (CCO): exchange of groups with methane; 17.4; 6.2
N#CCC(N)C#N + water (O) ⇌ N#CCC(N)C(N)=O: addition of water to the C≡N bond; -99.8; -52.2